Reaction thermochemistry, calculated (gas phase, 298.15 K, machine-learned potential, ±3 kJ/mol)

{"reaction": "CN(C)CCO = C=CN(C)C + O", "reaction_enthalpy_kj_per_mol": 21.7, "delta_g_kj_per_mol": -25.5}
{"reaction": "CN(C)CCO + ClCl = CN(C)CC(O)Cl + Cl", "reaction_enthalpy_kj_per_mol": -141.0, "delta_g_kj_per_mol": -137.9}
{"reaction": "C=CC(OC=CCC#N)[N+](=O)[O-] + O = C=CC(OCC(O)CC#N)[N+](=O)[O-]", "reaction_enthalpy_kj_per_mol": -50.2, "delta_g_kj_per_mol": -2.6}
{"reaction": "C=CC(OC=CCC#N)[N+](=O)[O-] + BrBr = C=CC(OC(Br)C(Br)CC#N)[N+](=O)[O-]", "reaction_enthalpy_kj_per_mol": -112.8, "delta_g_kj_per_mol": -62.0}